**Isomers of C8H6F3NO (computed, isolated molecules, 298.15 K, machine-learned potential, ±0.2 kcal/mol)**

isomer	relative enthalpy (kcal/mol)
FC(F)(F)O/C=C/c1ccncc1	0.2
FC(F)(F)O/C=C\c1ccncc1	0.0